Calculated positions (Å) and forces (eV/Å, ±0.009), one bond to hydrogen stretched or pressed. Atoms in the order of the SMILES, hydrogens last

molecule	bond	relaxed length (Å)	length (Å)	force on H, away from its neighbour (eV/Å)	energy above the relaxed shape (eV)
CCC[C@@H](Br)C(=O)OC	C1–H12	1.09	1.01	3.72	0.15
C=C[C@@H](CC(C)=O)OC/C=C\c1ccco1	C11–H29	1.08	0.95	6.63	0.38
CN(C)/N=C/C=C/S(C)(=O)=O	C3–H16	1.08	0.95	6.55	0.38
COC[C@@H](CN)c1ccc(C)cc1	C5–H20	1.09	1.41	-4.49	0.99
OC[C@@H]1COCO1	C4–H13	1.08	0.96	6.50	0.37
N/C=C(/C(F)F)C1CC1	C8–H16	1.07	1.30	-4.17	0.55

## CCC[C@@H](Br)C(=O)OC

20
positions, forces
C 3.03 -0.05 0.61 -0.92 -1.27 -3.13
C 1.54 -0.36 0.57 0.00 -0.01 -0.09
C 0.70 0.89 0.86 -0.01 -0.03 -0.01
C -0.78 0.57 0.83 0.03 0.00 0.00
Br -1.83 2.12 1.38 0.00 0.00 0.00
C -1.27 0.20 -0.55 0.02 0.03 -0.03
O -0.81 0.63 -1.57 -0.01 -0.01 0.02
O -2.29 -0.67 -0.48 -0.02 -0.02 0.01
C -2.86 -1.01 -1.75 -0.01 0.01 0.01
H 3.28 0.70 -0.14 -0.02 -0.03 -0.07
H 3.62 -0.94 0.42 -0.02 -0.02 -0.07
H 3.29 0.32 1.51 0.98 1.34 3.33
H 1.27 -0.75 -0.41 -0.02 -0.01 0.01
H 1.30 -1.13 1.31 0.00 -0.01 0.01
H 0.95 1.29 1.84 0.00 0.01 0.02
H 0.90 1.66 0.12 0.00 0.01 -0.01
H -1.05 -0.21 1.54 -0.01 0.00 0.00
H -3.25 -0.12 -2.23 0.00 0.00 -0.01
H -3.65 -1.71 -1.54 -0.01 0.00 0.01
H -2.10 -1.46 -2.39 0.02 -0.01 -0.01

## C=C[C@@H](CC(C)=O)OC/C=C\c1ccco1

32
positions, forces
C 3.85 0.73 0.92 -0.03 -0.02 -0.01
C 2.65 1.17 1.31 0.01 0.00 0.00
C 1.39 0.39 1.11 0.00 0.01 0.02
C 0.72 0.06 2.44 0.01 -0.04 -0.03
C -0.62 -0.62 2.26 0.03 0.02 0.01
C -0.65 -1.86 1.40 -0.02 -0.01 0.01
O -1.61 -0.19 2.80 -0.02 0.00 0.01
O 0.42 1.14 0.39 -0.01 0.00 0.00
C 0.77 1.42 -0.96 0.05 0.02 -0.02
C 0.90 0.19 -1.82 -0.06 0.09 0.07
C -0.13 -0.53 -2.28 -1.21 4.93 3.89
C -1.53 -0.31 -1.99 0.01 0.11 0.12
C -2.24 0.38 -1.04 0.00 -0.01 -0.02
C -3.62 0.15 -1.33 0.00 0.00 -0.01
C -3.65 -0.66 -2.42 0.00 -0.01 0.01
O -2.40 -0.95 -2.84 0.03 -0.01 -0.01
H 4.75 1.31 1.10 0.02 0.01 0.00
H 3.97 -0.22 0.43 0.00 0.01 0.00
H 2.54 2.13 1.79 0.00 -0.01 0.00
H 1.62 -0.53 0.56 0.01 -0.01 0.00
H 0.56 0.97 3.01 0.00 0.01 0.01
H 1.38 -0.60 3.01 -0.01 0.01 0.00
H -1.63 -2.32 1.46 0.00 0.00 0.00
H -0.44 -1.59 0.37 0.00 0.01 -0.02
H 0.12 -2.57 1.72 0.01 -0.01 0.00
H -0.03 2.05 -1.34 0.00 -0.01 0.01
H 1.70 1.99 -0.99 -0.01 0.00 0.00
H 1.90 -0.11 -2.12 0.00 0.00 -0.01
H 0.04 -1.26 -2.86 1.23 -5.11 -4.04
H -1.83 0.92 -0.22 0.00 0.00 0.00
H -4.47 0.52 -0.79 -0.02 0.01 0.01
H -4.45 -1.09 -2.99 -0.01 0.00 -0.01

## CN(C)/N=C/C=C/S(C)(=O)=O

23
positions, forces
C 2.12 1.90 -1.71 0.02 0.00 0.04
N 0.95 2.41 -1.02 0.13 -0.07 -0.06
C 0.34 3.60 -1.57 4.73 -1.65 -3.71
N 0.05 1.56 -0.50 -0.01 0.07 -0.02
C 0.35 0.31 -0.36 -0.03 -0.02 0.03
C -0.64 -0.54 0.26 0.01 0.02 -0.02
C -0.45 -1.85 0.49 0.02 -0.01 0.00
S -1.73 -2.82 1.17 0.00 0.00 0.00
C -1.15 -3.19 2.80 0.03 -0.02 -0.03
O -2.91 -2.01 1.31 0.00 0.00 0.00
O -1.77 -4.06 0.45 0.00 0.01 0.00
H 2.76 1.36 -1.02 0.00 0.00 -0.01
H 2.67 2.74 -2.11 -0.01 -0.01 0.00
H 1.83 1.23 -2.53 -0.01 -0.02 -0.02
H -0.04 3.43 -2.59 0.08 -0.02 -0.06
H -0.38 3.86 -1.01 -4.98 1.74 3.88
H 1.08 4.40 -1.61 0.05 -0.03 -0.06
H 1.30 -0.13 -0.66 0.02 0.00 -0.01
H -1.58 -0.08 0.54 0.00 0.00 0.01
H 0.45 -2.38 0.23 0.00 0.00 0.00
H -0.20 -3.71 2.73 -0.02 0.01 0.00
H -1.06 -2.26 3.36 0.00 0.01 0.01
H -1.90 -3.83 3.25 -0.01 -0.01 0.01

## COC[C@@H](CN)c1ccc(C)cc1

30
positions, forces
C -4.09 -0.85 1.55 0.02 -0.02 0.00
O -2.89 -0.14 1.78 -0.05 0.00 -0.07
C -1.97 -0.35 0.74 -0.02 -0.05 0.07
C -0.70 0.45 1.03 -0.23 0.10 0.27
C -0.06 0.00 2.34 -2.28 0.45 2.62
N 1.08 0.86 2.64 -0.33 -0.05 0.25
C 0.25 0.34 -0.14 0.07 -0.03 0.02
C 0.81 -0.88 -0.51 -0.02 -0.02 0.01
C 1.69 -0.97 -1.59 0.01 -0.01 0.00
C 2.04 0.16 -2.32 0.02 0.02 -0.02
C 3.01 0.07 -3.46 -0.03 -0.01 0.01
C 1.48 1.38 -1.95 -0.01 -0.01 0.00
C 0.61 1.47 -0.87 -0.02 0.02 0.03
H -4.56 -0.54 0.61 -0.02 0.00 -0.02
H -3.91 -1.93 1.52 0.00 0.01 0.00
H -4.76 -0.62 2.37 0.00 0.00 0.00
H -1.73 -1.42 0.66 0.00 0.02 0.00
H -2.39 -0.04 -0.22 0.00 0.01 -0.02
H -0.99 1.49 1.14 0.01 -0.02 -0.01
H -1.02 0.13 3.37 3.04 -0.44 -3.28
H 0.20 -1.06 2.26 -0.20 0.06 0.26
H 1.48 0.61 3.54 -0.01 0.00 -0.01
H 1.80 0.74 1.95 0.02 -0.04 -0.10
H 0.56 -1.78 0.04 0.00 0.00 -0.01
H 2.10 -1.93 -1.86 0.00 0.00 0.00
H 2.96 -0.91 -3.95 0.00 0.00 0.00
H 4.04 0.20 -3.11 0.01 0.00 0.00
H 2.82 0.83 -4.21 0.00 -0.01 0.00
H 1.74 2.27 -2.50 0.00 0.01 0.00
H 0.19 2.43 -0.60 0.01 -0.01 -0.01

## OC[C@@H]1COCO1

15
positions, forces
O 0.42 -1.85 -1.08 0.01 0.01 -0.01
C -0.75 -1.05 -1.12 -0.02 0.02 -0.04
C -0.63 0.15 -0.22 -0.03 0.03 0.07
C 0.64 1.01 -0.45 -3.52 2.17 4.66
O 1.39 0.86 0.75 -0.02 0.00 0.12
C 0.43 0.57 1.72 0.05 0.01 -0.01
O -0.48 -0.32 1.12 -0.01 0.01 0.00
H 0.60 -2.02 -0.16 0.01 0.00 0.02
H -1.63 -1.63 -0.83 0.00 0.00 0.00
H -0.88 -0.73 -2.15 0.00 -0.01 0.02
H -1.54 0.76 -0.29 -0.01 -0.01 0.00
H 0.38 2.05 -0.62 -0.07 0.03 0.07
H 1.17 0.67 -1.17 3.63 -2.26 -4.90
H 0.91 0.08 2.57 -0.01 0.00 0.00
H -0.10 1.48 2.04 -0.01 0.01 0.00

## N/C=C(/C(F)F)C1CC1

18
positions, forces
N -2.21 -0.94 -0.26 0.03 0.01 -0.01
C -1.68 0.31 -0.02 -0.02 -0.01 0.00
C -0.38 0.63 -0.15 0.03 0.06 0.01
C 0.00 2.05 0.03 -0.02 -0.01 -0.01
F 0.83 2.22 1.12 0.01 0.00 0.00
F 0.71 2.51 -1.03 0.00 0.00 0.00
C 0.64 -0.37 -0.57 0.09 -0.01 -0.08
C 1.95 -0.50 0.16 2.98 -0.86 -2.16
C 0.91 -1.57 0.31 0.11 -0.04 -0.05
H -3.07 -1.15 0.21 -0.02 -0.01 0.01
H -1.55 -1.69 -0.28 -0.01 0.01 0.00
H -2.40 1.07 0.25 0.02 -0.01 0.00
H -0.86 2.70 0.18 0.01 0.00 0.00
H 0.69 -0.56 -1.63 -0.02 0.00 0.01
H 2.11 0.15 1.01 0.17 0.00 -0.06
H 3.00 -0.77 -0.55 -3.35 0.89 2.32
H 1.09 -2.53 -0.16 -0.01 0.00 0.00
H 0.38 -1.62 1.26 0.02 0.00 0.01